Calculated conformers (isolated molecules, atoms numbered as in the SMILES, hydrogens last, machine-learned potential, ±0.4 kJ/mol):

**NNc1cnncc1S(=O)(=O)[C@H]1[C@@H](C(F)F)SC[C@@H]1C=O**

conformer: shape | energy above the lowest (kJ/mol)
- 1: H22-N1-N2-C3 127°; N1-N2-C3-C4 1°; C7-C8-S9-O10 9°; C8-S9-C12-C13 74°; C12-C13-C14-F15 175°; hydrogen bond N2-H···O11 2.13 Å | 0.00
- 2: H22-N1-N2-C3 54°; N1-N2-C3-C4 16°; C7-C8-S9-O10 28°; C8-S9-C12-C13 169°; C12-C13-C14-F15 179°; hydrogen bond N2-H···O11 1.99 Å | 4.11
- 3: H22-N1-N2-C3 99°; N1-N2-C3-C4 18°; C7-C8-S9-O10 32°; C8-S9-C12-C13 160°; C12-C13-C14-F15 50°; hydrogen bond N2-H···O11 1.97 Å | 10.48
- 4: H22-N1-N2-C3 47°; N1-N2-C3-C4 12°; C7-C8-S9-O10 -37°; C8-S9-C12-C13 70°; C12-C13-C14-F15 58°; hydrogen bond N2-H···O11 1.98 Å | 19.15
- 5: H22-N1-N2-C3 -46°; N1-N2-C3-C4 -11°; C7-C8-S9-O10 12°; C8-S9-C12-C13 61°; C12-C13-C14-F15 -179°; hydrogen bond N2-H···O11 2.05 Å | 19.39

**FC(F)(F)O[C@@H]1C[C@@H]2CCC[C@H]1C2**

- 1: F1-C2-O5-C6 175°; C2-O5-C6-C7 -90°; C7 on C8 axial; C6 on C12 axial | 0.00
- 2: F1-C2-O5-C6 60°; C2-O5-C6-C7 -163° | 22.22

**FC(F)(F)O[C@@H]1C[C@H]2CCC[C@@H]1C2**

- 1: F1-C2-O5-C6 -175°; C2-O5-C6-C7 -148°; C7 on C8 axial; C6 on C12 axial | 0.00
- 2: F1-C2-O5-C6 -55°; C2-O5-C6-C7 72°; C7 on C8 axial; C6 on C12 axial | 18.72
- 3: F1-C2-O5-C6 64°; C2-O5-C6-C7 -148° | 23.68

**CC(=O)NCC(=O)/C=C(/O)c1ccco1**

- 1: C1-C2-N4-C5 179°; C2-N4-C5-C6 -175°; N4-C5-C6-O7 -1°; C5-C6-C8-C9 180°; C8-C9-O10-H23 -180° | 0.00
- 2: C1-C2-N4-C5 180°; C2-N4-C5-C6 103°; N4-C5-C6-O7 124°; C5-C6-C8-C9 176°; C8-C9-O10-H23 -180° | 11.57
- 3: C1-C2-N4-C5 175°; C2-N4-C5-C6 -174°; N4-C5-C6-O7 12°; C5-C6-C8-C9 0°; C8-C9-O10-H23 -10° | 19.77

**NCCCCc1ccc(Cl)cc1**

- 1: H13-N1-C2-C3 -65°; N1-C2-C3-C4 -64°; C2-C3-C4-C5 177°; C3-C4-C5-C6 -63°; C4-C5-C6-C7 108° | 0.00
- 2: H13-N1-C2-C3 -177°; N1-C2-C3-C4 178°; C2-C3-C4-C5 -180°; C3-C4-C5-C6 -65°; C4-C5-C6-C7 -75° | 0.18
- 3: H13-N1-C2-C3 -69°; N1-C2-C3-C4 -64°; C2-C3-C4-C5 179°; C3-C4-C5-C6 64°; C4-C5-C6-C7 73° | 0.36
- 4: H13-N1-C2-C3 63°; N1-C2-C3-C4 54°; C2-C3-C4-C5 59°; C3-C4-C5-C6 60°; C4-C5-C6-C7 -114° | 0.51
- 5: H13-N1-C2-C3 -72°; N1-C2-C3-C4 64°; C2-C3-C4-C5 177°; C3-C4-C5-C6 -179°; C4-C5-C6-C7 90° | 0.60

**CCC(=O)C[C@@H](O)C(F)F**

- 1: C1-C2-C3-O4 -3°; C2-C3-C5-C6 171°; C3-C5-C6-O7 63°; C5-C6-O7-H19 -62°; C5-C6-C8-F9 67°; hydrogen bond O7-H···O4 2.07 Å | 0.00
- 2: C1-C2-C3-O4 2°; C2-C3-C5-C6 -133°; C3-C5-C6-O7 -53°; C5-C6-O7-H19 33°; C5-C6-C8-F9 65°; hydrogen bond O7-H···O4 1.89 Å | 1.07
- 3: C1-C2-C3-O4 -3°; C2-C3-C5-C6 172°; C3-C5-C6-O7 63°; C5-C6-O7-H19 -64°; C5-C6-C8-F9 171°; hydrogen bond O7-H···O4 2.08 Å | 3.56
- 4: C1-C2-C3-O4 -105°; C2-C3-C5-C6 173°; C3-C5-C6-O7 63°; C5-C6-O7-H19 -62°; C5-C6-C8-F9 65°; hydrogen bond O7-H···O4 2.07 Å | 5.15
- 5: C1-C2-C3-O4 115°; C2-C3-C5-C6 -135°; C3-C5-C6-O7 -53°; C5-C6-O7-H19 33°; C5-C6-C8-F9 -52°; hydrogen bond O7-H···O4 1.88 Å | 6.72